Calculated enthalpies of isomers of C10H11FO2 (gas phase, 298.15 K, machine-learned potential, ±1 kJ/mol):

{"isomer": "C=CO[C@H](/C=C/c1ccco1)CF", "delta_h_relative_to_the_lowest_isomer_listed_kj_per_mol": 0}
{"isomer": "C=CO[C@H](/C=C\\c1ccco1)CF", "delta_h_relative_to_the_lowest_isomer_listed_kj_per_mol": 5}